**Enthalpies of isomers (computed, gas phase, 298.15 K)**

**C17H27F3N2O (±0.3 kcal/mol)**

{"isomer": "C=CC1(NC[C@]23CCC[C@H]2[C@H](CC)O[C@H](C(F)(F)F)C3)CNC1", "relative_enthalpy_kcal_per_mol": 0.0}
{"isomer": "C=CC1(NC[C@]23CCC[C@H]2[C@@H](CC)O[C@@H](C(F)(F)F)C3)CNC1", "relative_enthalpy_kcal_per_mol": 0.6}
{"isomer": "C=CC1(NC[C@]23CCC[C@H]2[C@H](CC)O[C@@H](C(F)(F)F)C3)CNC1", "relative_enthalpy_kcal_per_mol": 0.9}
{"isomer": "C=CC1(NC[C@]23CCC[C@H]2[C@@H](CC)O[C@H](C(F)(F)F)C3)CNC1", "relative_enthalpy_kcal_per_mol": 3.0}

**C12H19Br (±0.2 kcal/mol)**

{"isomer": "C#C[C@H]1CC[C@H](C(C)(C)C)[C@H](Br)C1", "relative_enthalpy_kcal_per_mol": 0.0}
{"isomer": "C#C[C@H]1CC[C@@H](C(C)(C)C)[C@H](Br)C1", "relative_enthalpy_kcal_per_mol": 3.0}
{"isomer": "C#C[C@H]1CC[C@H](C(C)(C)C)[C@@H](Br)C1", "relative_enthalpy_kcal_per_mol": 3.2}
{"isomer": "C#C[C@H]1CC[C@@H](C(C)(C)C)[C@@H](Br)C1", "relative_enthalpy_kcal_per_mol": 7.0}

**C10H12N8O2S (±0.3 kcal/mol)**

{"isomer": "Cc1nncnc1CN/C(=N/c1ccncn1)S(N)(=O)=O", "relative_enthalpy_kcal_per_mol": 0.0}
{"isomer": "Cc1nncnc1CN/C(=N\\c1ccncn1)S(N)(=O)=O", "relative_enthalpy_kcal_per_mol": 2.3}

**C13H12N8O3 (±0.3 kcal/mol)**

{"isomer": "N[C@H]1Nc2nncnc2[C@H](CC(=O)Oc2cc3cnncc3o2)N1", "relative_enthalpy_kcal_per_mol": 0.0}
{"isomer": "N[C@H]1Nc2nncnc2[C@@H](CC(=O)Oc2cc3cnncc3o2)N1", "relative_enthalpy_kcal_per_mol": 0.7}

**C5H11NO2 (±0.18 kcal/mol)**

{"isomer": "CC[C@](N)(O)[C@H]1CO1", "relative_enthalpy_kcal_per_mol": 0.0}
{"isomer": "CC[C@](N)(O)[C@@H]1CO1", "relative_enthalpy_kcal_per_mol": 0.2}

**C12H20SSi (±0.2 kcal/mol)**

{"isomer": "C[Si](C)(C)[C@H]1CC[C@@H](c2cccs2)C1", "relative_enthalpy_kcal_per_mol": 0.0}
{"isomer": "C[Si](C)(C)[C@H]1CC[C@H](c2cccs2)C1", "relative_enthalpy_kcal_per_mol": 0.2}

**C14H23F3N2O (±0.3 kcal/mol)**

{"isomer": "C=C[C@H]1CCN[C@@H](CC[C@H]2CC[C@H](OC(F)(F)F)N2)C1", "relative_enthalpy_kcal_per_mol": 0.0}
{"isomer": "C=C[C@H]1CCN[C@H](CC[C@@H]2CC[C@@H](OC(F)(F)F)N2)C1", "relative_enthalpy_kcal_per_mol": 1.2}
{"isomer": "C=C[C@H]1CCN[C@H](CC[C@H]2CC[C@H](OC(F)(F)F)N2)C1", "relative_enthalpy_kcal_per_mol": 3.5}

**C19H27ClN2OS (±1 kcal/mol)**

{"isomer": "C[C@H](CNC(=O)[C@H]1CCCNC1)[C@@H]1Cc2ccc(Cl)cc2S[C@H]1C", "relative_enthalpy_kcal_per_mol": 0.0}
{"isomer": "CC(C)[C@]12CCN[C@H]1NCS[C@H]2Oc1ccc2c(c1)C[C@H](Cl)CC2", "relative_enthalpy_kcal_per_mol": 21.7}